# Electron affinities of radicals, calculated (isolated molecules, 298.15 K, from a machine-learned potential, ±0.5 kcal/mol)

radical: anion | electron affinity (kcal/mol)
[N-]=[N+]=NCCCCC[O]: [N-]=[N+]=NCCCCC[O-] | 48.2
[O]C(=O)CC1CCC1: O=C([O-])CC1CCC1 | 77.5
O=C(O)[CH]C1CCC1: O=C(O)[CH-]C1CCC1 | 40.4